## Computed acidities (gas phase, 298.15 K, machine-learned potential, ±2 kJ/mol)

### CS(=O)C(=O)CCC=O

| ion formed | atom | deprotonation enthalpy (kJ/mol) |
| --- | --- | --- |
| CS(=O)C(=O)[CH-]CC=O | C | 1416.1 |
| [CH2-]S(=O)C(=O)CCC=O | C | 1515.2 |

### CSC(=O)CCC(=O)OC(F)(F)F

| ion formed | atom | deprotonation enthalpy (kJ/mol) |
| --- | --- | --- |
| CSC(=O)C[CH-]C(=O)OC(F)(F)F | C | 1439.2 |
| CSC(=O)[CH-]CC(=O)OC(F)(F)F | C | 1470.1 |

### CSC(=O)CCC(=O)S(C)(=O)=O

| ion formed | atom | deprotonation enthalpy (kJ/mol) |
| --- | --- | --- |
| CSC(=O)[CH-]CC(=O)S(C)(=O)=O | C | 1444.2 |
| [CH2-]S(=O)(=O)C(=O)CCC(=O)SC | C | 1487.8 |

### CSC(=O)CCC=O

| ion formed | atom | deprotonation enthalpy (kJ/mol) |
| --- | --- | --- |
| CSC(=O)[CH-]CC=O | C | 1474.4 |
| CSC(=O)C[CH-]C=O | C | 1482.6 |